Vibrations, calculated (isolated molecules, harmonic)

**COCCC(=N)OCCc1ccccc1, C12H17NO2**

Frequencies (harmonic, cm-1): 28, 33, 38, 55, 76, 100, 124, 155, 196, 226, 244, 267, 324, 358, 401, 410, 432, 498, 505, 576, 598, 628, 678, 710, 761, 781, 841, 856, 859, 869, 909, 928, 986, 994, 1003, 1014, 1020, 1035, 1049, 1050, 1072, 1111, 1112, 1137, 1171, 1172, 1189, 1199, 1211, 1228, 1235, 1258, 1274, 1283, 1333, 1357, 1359, 1374, 1382, 1418, 1446, 1468, 1482, 1483, 1490, 1501, 1512, 1516, 1529, 1534, 1632, 1654, 1716, 2989, 2996, 3040, 3045, 3056, 3057, 3060, 3094, 3109, 3118, 3139, 3167, 3173, 3185, 3194, 3205, 3529
Zero-point energy: 172.4 kcal/mol
Entropy at 298.15 K (vibrations below 60 cm^-1 counted as 60): 518.3 J/(mol K)
Rotational constants (GHz): 0.793, 0.471, 0.356

**COCCC(=N)OCOc1ccccc1, C11H15NO3**

Frequencies (harmonic, cm-1): 13, 31, 48, 53, 80, 119, 153, 178, 212, 239, 256, 278, 312, 325, 404, 419, 510, 511, 530, 572, 592, 625, 695, 702, 765, 800, 834, 852, 898, 904, 925, 978, 997, 1013, 1017, 1024, 1046, 1053, 1102, 1106, 1129, 1146, 1163, 1171, 1171, 1189, 1196, 1215, 1258, 1268, 1294, 1296, 1335, 1348, 1360, 1415, 1428, 1457, 1473, 1483, 1493, 1501, 1512, 1529, 1532, 1535, 1640, 1653, 1711, 2985, 3001, 3024, 3058, 3061, 3070, 3109, 3147, 3149, 3184, 3192, 3205, 3213, 3222, 3516
Zero-point energy: 157.5 kcal/mol
Entropy at 298.15 K (vibrations below 60 cm^-1 counted as 60): 512.7 J/(mol K)
Rotational constants (GHz): 1.683, 0.218, 0.203

**COCCC(=N)OCSC, C6H13NO2S**

Frequencies (harmonic, cm-1): 21, 55, 67, 78, 114, 144, 157, 176, 229, 257, 269, 306, 324, 400, 512, 566, 674, 732, 803, 852, 896, 902, 925, 980, 992, 1023, 1032, 1052, 1105, 1127, 1170, 1188, 1214, 1256, 1258, 1293, 1317, 1349, 1361, 1427, 1444, 1466, 1474, 1483, 1487, 1495, 1501, 1513, 1529, 1712, 2986, 3000, 3024, 3049, 3057, 3060, 3067, 3108, 3128, 3140, 3148, 3153, 3515
Zero-point energy: 121.7 kcal/mol
Entropy at 298.15 K (vibrations below 60 cm^-1 counted as 60): 469.8 J/(mol K)
Rotational constants (GHz): 3.900, 0.375, 0.363

**COCCOC(=N)CB(O)O, C5H12BNO4**

Frequencies (harmonic, cm-1): 22, 50, 58, 84, 99, 139, 165, 224, 268, 296, 307, 371, 387, 400, 504, 552, 559, 610, 698, 799, 834, 853, 890, 897, 906, 967, 1037, 1063, 1078, 1133, 1142, 1167, 1186, 1193, 1194, 1236, 1266, 1273, 1316, 1368, 1407, 1420, 1444, 1457, 1462, 1484, 1502, 1506, 1507, 1522, 1695, 2984, 2997, 3022, 3032, 3047, 3054, 3081, 3082, 3148, 3516, 3542, 3857
Zero-point energy: 119.2 kcal/mol
Entropy at 298.15 K (vibrations below 60 cm^-1 counted as 60): 468.5 J/(mol K)
Rotational constants (GHz): 2.863, 0.379, 0.346

**COCCOC(=N)CC#N, C6H10N2O2**

Frequencies (harmonic, cm-1): 34, 58, 69, 90, 123, 167, 210, 242, 295, 311, 350, 401, 472, 537, 550, 707, 861, 879, 891, 929, 967, 992, 1067, 1078, 1133, 1140, 1182, 1192, 1231, 1237, 1271, 1300, 1310, 1382, 1426, 1453, 1462, 1484, 1501, 1503, 1507, 1522, 1723, 2306, 2984, 2997, 3024, 3052, 3071, 3076, 3121, 3126, 3146, 3518
Zero-point energy: 102.5 kcal/mol
Entropy at 298.15 K (vibrations below 60 cm^-1 counted as 60): 441.8 J/(mol K)
Rotational constants (GHz): 4.186, 0.487, 0.452

**COCCOC(=N)CCC(=O)O, C7H13NO4**

Frequencies (harmonic, cm-1): 15, 24, 47, 61, 81, 93, 153, 194, 232, 246, 284, 338, 358, 444, 465, 519, 541, 618, 625, 667, 718, 813, 830, 867, 885, 908, 984, 990, 1057, 1066, 1084, 1126, 1147, 1166, 1178, 1193, 1212, 1238, 1244, 1278, 1318, 1329, 1358, 1389, 1420, 1430, 1443, 1472, 1481, 1482, 1488, 1500, 1510, 1526, 1713, 1814, 2986, 2993, 3045, 3050, 3060, 3080, 3084, 3113, 3139, 3140, 3146, 3526, 3768
Zero-point energy: 131.2 kcal/mol
Entropy at 298.15 K (vibrations below 60 cm^-1 counted as 60): 485.9 J/(mol K)
Rotational constants (GHz): 1.095, 0.696, 0.510